## Vibrations of CC(C)C(C)(C)CS, C7H16S (calculated, gas phase, harmonic)

Frequencies (harmonic, cm-1): 55, 108, 185, 203, 232, 235, 246, 270, 301, 313, 342, 384, 395, 425, 470, 541, 674, 752, 786, 872, 930, 939, 948, 955, 977, 998, 1019, 1084, 1138, 1162, 1201, 1228, 1261, 1288, 1323, 1368, 1373, 1400, 1406, 1416, 1427, 1467, 1492, 1493, 1497, 1510, 1516, 1518, 1520, 1526, 2706, 3023, 3031, 3033, 3035, 3040, 3057, 3100, 3101, 3104, 3108, 3110, 3117, 3118, 3122, 3131
Zero-point energy: 5.896 eV
Entropy at 298.15 K (vibrations below 60 cm^-1 counted as 60): 415.7 J/(mol K)
Rotational constants (GHz): 2.128, 1.196, 1.042